## Calculated electron affinities of radicals (gas phase, 298.15 K, machine-learned potential, ±0.02 eV)

radical: anion; electron affinity (eV)
- [C]#CCC1NC(=O)C1CCl: [C-]#CCC1NC(=O)C1CCl; 3.453
- C#CCC1[N]C(=O)C1CCl: C#CCC1[N-]C(=O)C1CCl; 3.286